## Conformers, calculated (isolated molecules, atoms numbered as in the SMILES, hydrogens last, ±0.4 kJ/mol)

### CC(=O)OC(=O)CCC(=O)C(F)F

| conformer | shape | energy above the lowest (kJ/mol) |
| --- | --- | --- |
| 1 | C1-C2-O4-C5 43°; C2-O4-C5-O6 15°; O4-C5-C7-C8 159°; C5-C7-C8-C9 -64°; C7-C8-C9-O10 3° | 0.0 |
| 2 | C1-C2-O4-C5 -37°; C2-O4-C5-O6 -18°; O4-C5-C7-C8 -32°; C5-C7-C8-C9 -57°; C7-C8-C9-O10 8° | 3.3 |
| 3 | C1-C2-O4-C5 -40°; C2-O4-C5-O6 -16°; O4-C5-C7-C8 -32°; C5-C7-C8-C9 -57°; C7-C8-C9-O10 6° | 3.3 |
| 4 | C1-C2-O4-C5 -36°; C2-O4-C5-O6 -9°; O4-C5-C7-C8 169°; C5-C7-C8-C9 -68°; C7-C8-C9-O10 -6° | 4.4 |
| 5 | C1-C2-O4-C5 -38°; C2-O4-C5-O6 -9°; O4-C5-C7-C8 176°; C5-C7-C8-C9 179°; C7-C8-C9-O10 -3° | 7.6 |

### CC(=O)OC(=O)CCC(=O)CF

| conformer | shape | energy above the lowest (kJ/mol) |
| --- | --- | --- |
| 1 | C1-C2-O4-C5 43°; C2-O4-C5-O6 17°; O4-C5-C7-C8 154°; C5-C7-C8-C9 -62°; C7-C8-C9-O10 0° | 0.0 |
| 2 | C1-C2-O4-C5 150°; C2-O4-C5-O6 -27°; O4-C5-C7-C8 169°; C5-C7-C8-C9 -67°; C7-C8-C9-O10 -12° | 2.9 |
| 3 | C1-C2-O4-C5 5°; C2-O4-C5-O6 0°; O4-C5-C7-C8 -171°; C5-C7-C8-C9 67°; C7-C8-C9-O10 8° | 5.9 |

### CC(=O)OC(=O)CCC(=O)CN

| conformer | shape | energy above the lowest (kJ/mol) |
| --- | --- | --- |
| 1 | C1-C2-O4-C5 -44°; C2-O4-C5-O6 -17°; O4-C5-C7-C8 -159°; C5-C7-C8-C9 62°; C7-C8-C9-O10 6° | 0.0 |
| 2 | C1-C2-O4-C5 152°; C2-O4-C5-O6 -28°; O4-C5-C7-C8 173°; C5-C7-C8-C9 -65°; C7-C8-C9-O10 -26° | 2.2 |
| 3 | C1-C2-O4-C5 36°; C2-O4-C5-O6 8°; O4-C5-C7-C8 -179°; C5-C7-C8-C9 65°; C7-C8-C9-O10 32° | 4.6 |
| 4 | C1-C2-O4-C5 152°; C2-O4-C5-O6 -31°; O4-C5-C7-C8 174°; C5-C7-C8-C9 -180°; C7-C8-C9-O10 -1° | 7.8 |
| 5 | C1-C2-O4-C5 170°; C2-O4-C5-O6 138°; O4-C5-C7-C8 -161°; C5-C7-C8-C9 178°; C7-C8-C9-O10 -4° | 10.1 |

### CC(=O)OC(=O)CCC(=O)c1ccc(N)cc1

| conformer | shape | energy above the lowest (kJ/mol) |
| --- | --- | --- |
| 1 | C1-C2-O4-C5 41°; C2-O4-C5-O6 19°; O4-C5-C7-C8 148°; C5-C7-C8-C9 -62°; C7-C8-C9-O10 4° | 0.0 |
| 2 | C1-C2-O4-C5 -34°; C2-O4-C5-O6 -22°; O4-C5-C7-C8 -33°; C5-C7-C8-C9 -56°; C7-C8-C9-O10 4° | 1.7 |
| 3 | C1-C2-O4-C5 35°; C2-O4-C5-O6 21°; O4-C5-C7-C8 34°; C5-C7-C8-C9 56°; C7-C8-C9-O10 -4° | 2.0 |
| 4 | C1-C2-O4-C5 178°; C2-O4-C5-O6 106°; O4-C5-C7-C8 176°; C5-C7-C8-C9 175°; C7-C8-C9-O10 -2° | 8.1 |